Electron affinities of radicals (computed, isolated molecules, 298.15 K, from a machine-learned potential, ±0.6 kcal/mol):

radical: anion | electron affinity (kcal/mol)
[CH2]C(=O)OC1CC(CO)CCC1C(C)=O: [CH2-]C(=O)OC1CC(CO)CCC1C(C)=O | 47.0
CC(=O)OC1CC(C[O])CCC1C(C)=O: CC(=O)OC1CC(C[O-])CCC1C(C)=O | 50.9
[CH2]C(=O)C1CCC(CO)CC1OC(C)=O: [CH2-]C(=O)C1CCC(CO)CC1OC(C)=O | 51.8
CSc1ccc(C=O)c(C([NH])=O)c1: CSc1ccc(C=O)c(C([NH-])=O)c1 | 79.0
[CH2]S(=O)(=O)C(C)(C)CC(C)C: [CH2-]S(=O)(=O)C(C)(C)CC(C)C | 53.4
CC(C)([CH]C=O)[N+](=O)[O-]: CC(C)([CH-]C=O)[N+](=O)[O-] | 57.5
[C]#CCOC(=O)CC(C)=O: [C-]#CCOC(=O)CC(C)=O | 83.6
C#CCOC(=O)[CH]C(C)=O: C#CCOC(=O)[CH-]C(C)=O | 67.8
C#CCOC(=O)CC([CH2])=O: C#CCOC(=O)CC([CH2-])=O | 50.7
O=S(=O)([CH]c1ccccc1)NCO: O=S(=O)([CH-]c1ccccc1)NCO | 56.3
O=S(=O)(Cc1ccccc1)[N]CO: O=S(=O)(Cc1ccccc1)[N-]CO | 79.3
[O]CNS(=O)(=O)Cc1ccccc1: O=S(=O)(Cc1ccccc1)NC[O-] | 72.3